# Conformers, calculated (gas phase, atoms numbered as in the SMILES, hydrogens last, machine-learned potential, ±0.004 eV)

## N[C@H]1CCN=N1

conformer: shape | energy above the lowest (eV)
1: H7-N1-C2-C3 -62° | 0.000
2: H7-N1-C2-C3 -58° | 0.033
3: H7-N1-C2-C3 -164° | 0.097
4: H7-N1-C2-C3 75° | 0.106
5: H7-N1-C2-C3 -46° | 0.149

## NC[C@H]1CCN=N1

1: H8-N1-C2-C3 -74°; N1-C2-C3-C4 -54° | 0.000
2: H8-N1-C2-C3 61°; N1-C2-C3-C4 177° | 0.036
3: H8-N1-C2-C3 53°; N1-C2-C3-C4 -179° | 0.050
4: H8-N1-C2-C3 61°; N1-C2-C3-C4 -54° | 0.056
5: H8-N1-C2-C3 63°; N1-C2-C3-C4 -61° | 0.056

## O=[N+]([O-])c1ccc([C@H]2CCN=N2)cc1

1: O1-N2-C4-C5 -1°; C6-C7-C8-C9 91° | 0.000
2: O1-N2-C4-C5 0°; C6-C7-C8-C9 -85° | 0.017

## OCC[C@H]1CCN=N1

1: H9-O1-C2-C3 -51°; O1-C2-C3-C4 73°; C2-C3-C4-C5 -176°; hydrogen bond O1-H···N8 2.05 Å | 0.000
2: H9-O1-C2-C3 51°; O1-C2-C3-C4 -79°; C2-C3-C4-C5 -74°; hydrogen bond O1-H···N8 2.09 Å | 0.071
3: H9-O1-C2-C3 170°; O1-C2-C3-C4 -65°; C2-C3-C4-C5 175° | 0.075
4: H9-O1-C2-C3 177°; O1-C2-C3-C4 58°; C2-C3-C4-C5 63° | 0.091
5: H9-O1-C2-C3 178°; O1-C2-C3-C4 65°; C2-C3-C4-C5 -66° | 0.101

## [SiH3][C@H]1CCN=N1

1: differs in other angles | 0.000
2: differs in other angles | 0.021

## c1ccc(O[C@H]2CCN=N2)cc1

1: C3-C4-O5-C6 20°; C4-O5-C6-C7 164° | 0.000
2: C3-C4-O5-C6 17°; C4-O5-C6-C7 166° | 0.008
3: C3-C4-O5-C6 178°; C4-O5-C6-C7 81° | 0.071
4: C3-C4-O5-C6 175°; C4-O5-C6-C7 83° | 0.082